**Electron affinities of radicals (calculated, isolated molecules, 298.15 K, ±0.6 kcal/mol)**

radical: anion, electron affinity (kcal/mol)
C=CC1CCC(C[O])C1: C=CC1CCC(C[O-])C1, 47.0
[O]C(=O)Cc1ccc([N+](=O)[O-])cc1: O=C([O-])Cc1ccc([N+](=O)[O-])cc1, 92.0
O=C(O)[CH]c1ccc([N+](=O)[O-])cc1: O=C(O)[CH-]c1ccc([N+](=O)[O-])cc1, 66.4